Conformers, calculated (isolated molecules, atoms numbered as in the SMILES, hydrogens last, ±0.4 kJ/mol)

**O=C(CCF)OCOc1ccccc1**

{"conformer": "1", "shape": "O1-C2-C3-C4 26°; C2-C3-C4-F5 70°; O1-C2-O6-C7 4°; C2-O6-C7-O8 81°; O6-C7-O8-C9 75°", "delta_e_kj_per_mol": 0.0}
{"conformer": "2", "shape": "O1-C2-C3-C4 35°; C2-C3-C4-F5 70°; O1-C2-O6-C7 5°; C2-O6-C7-O8 86°; O6-C7-O8-C9 75°", "delta_e_kj_per_mol": 0.1}
{"conformer": "3", "shape": "O1-C2-C3-C4 -2°; C2-C3-C4-F5 179°; O1-C2-O6-C7 4°; C2-O6-C7-O8 82°; O6-C7-O8-C9 76°", "delta_e_kj_per_mol": 0.3}
{"conformer": "4", "shape": "O1-C2-C3-C4 3°; C2-C3-C4-F5 -180°; O1-C2-O6-C7 5°; C2-O6-C7-O8 83°; O6-C7-O8-C9 74°", "delta_e_kj_per_mol": 0.4}
{"conformer": "5", "shape": "O1-C2-C3-C4 132°; C2-C3-C4-F5 -57°; O1-C2-O6-C7 -5°; C2-O6-C7-O8 -177°; O6-C7-O8-C9 75°", "delta_e_kj_per_mol": 1.9}

**CC(=O)NCCS**

{"conformer": "1", "shape": "C1-C2-N4-C5 -172°; C2-N4-C5-C6 80°; N4-C5-C6-S7 61°; C5-C6-S7-H16 70°", "delta_e_kj_per_mol": 0.0}
{"conformer": "2", "shape": "C1-C2-N4-C5 176°; C2-N4-C5-C6 -83°; N4-C5-C6-S7 -61°; C5-C6-S7-H16 -69°", "delta_e_kj_per_mol": 0.1}
{"conformer": "3", "shape": "C1-C2-N4-C5 -177°; C2-N4-C5-C6 77°; N4-C5-C6-S7 62°; C5-C6-S7-H16 -73°", "delta_e_kj_per_mol": 0.4}
{"conformer": "4", "shape": "C1-C2-N4-C5 178°; C2-N4-C5-C6 -78°; N4-C5-C6-S7 180°; C5-C6-S7-H16 -68°", "delta_e_kj_per_mol": 2.5}
{"conformer": "5", "shape": "C1-C2-N4-C5 -173°; C2-N4-C5-C6 77°; N4-C5-C6-S7 68°; C5-C6-S7-H16 -154°", "delta_e_kj_per_mol": 5.0}

**Fc1ccc(C/N=C/Oc2ccccc2)cc1**

{"conformer": "1", "shape": "C4-C5-C6-N7 38°; C5-C6-N7-C8 120°; N7-C8-O9-C10 5°; C8-O9-C10-C11 -121°", "delta_e_kj_per_mol": 0.0}
{"conformer": "2", "shape": "C4-C5-C6-N7 139°; C5-C6-N7-C8 -122°; N7-C8-O9-C10 -5°; C8-O9-C10-C11 -68°", "delta_e_kj_per_mol": 0.1}
{"conformer": "3", "shape": "C4-C5-C6-N7 -6°; C5-C6-N7-C8 -122°; N7-C8-O9-C10 -2°; C8-O9-C10-C11 91°", "delta_e_kj_per_mol": 0.3}
{"conformer": "4", "shape": "C4-C5-C6-N7 -178°; C5-C6-N7-C8 -123°; N7-C8-O9-C10 0°; C8-O9-C10-C11 82°", "delta_e_kj_per_mol": 0.9}
{"conformer": "5", "shape": "C4-C5-C6-N7 -39°; C5-C6-N7-C8 119°; N7-C8-O9-C10 3°; C8-O9-C10-C11 -123°", "delta_e_kj_per_mol": 2.9}

**C/C(O)=C\c1ccco1**

{"conformer": "1", "shape": "C1-C2-O3-H13 178°; C2-C4-C5-C6 -27°", "delta_e_kj_per_mol": 0.0}
{"conformer": "2", "shape": "C1-C2-O3-H13 -180°; C2-C4-C5-C6 -180°", "delta_e_kj_per_mol": 2.3}
{"conformer": "3", "shape": "C1-C2-O3-H13 1°; C2-C4-C5-C6 -177°", "delta_e_kj_per_mol": 3.3}